Calculated positions (Å), a molecule relaxed and distorted. Atoms in the order of the SMILES, hydrogens last

CC#C[C@H]1COC(=O)[C@@H]1[SiH3]

0.470 eV higher:
{"atoms": ["C", "C", "C", "C", "C", "O", "C", "O", "C", "Si", "H", "H", "H", "H", "H", "H", "H", "H", "H", "H"],
 "positions": [[1.124, 1.725, 3.16], [0.457, 1.008, 2.019], [-0.035, 0.372, 1.158], [-0.702, -0.329, 0.034], [-2.015, 0.406, -0.405], [-2.158, -0.068, -1.796], [-1.024, -0.432, -2.325], [-0.854, -0.747, -3.504], [0.107, -0.313, -1.303], [1.354, -1.773, -1.413], [0.695, 1.42, 4.094], [2.173, 1.533, 3.126], [0.929, 2.796, 3.031], [-0.936, -1.331, 0.311], [-1.878, 1.456, -0.452], [-2.841, 0.025, 0.121], [0.601, 0.612, -1.449], [2.31, -1.653, -0.302], [2.094, -1.637, -2.74], [0.623, -3.023, -1.383]]}

Relaxed:
{"atoms": ["C", "C", "C", "C", "C", "O", "C", "O", "C", "Si", "H", "H", "H", "H", "H", "H", "H", "H", "H", "H"],
 "positions": [[1.112, 1.716, 3.13], [0.469, 1.001, 2.032], [-0.059, 0.401, 1.127], [-0.703, -0.304, 0.028], [-1.998, 0.364, -0.446], [-2.179, -0.083, -1.795], [-0.982, -0.434, -2.335], [-0.871, -0.764, -3.479], [0.102, -0.349, -1.281], [1.355, -1.745, -1.443], [0.711, 1.388, 4.086], [2.185, 1.535, 3.128], [0.945, 2.788, 3.041], [-0.94, -1.325, 0.341], [-1.898, 1.45, -0.438], [-2.873, 0.069, 0.125], [0.615, 0.607, -1.426], [2.288, -1.663, -0.302], [2.098, -1.627, -2.707], [0.624, -3.025, -1.384]]}